**Geometry, computed (isolated molecules, Å, at the energy minimum)**

31
C11H11Cl3N3O2P
C -2.44 -1.32 0.69
C 0.57 -0.09 -3.06
C -0.59 0.16 1.57
N 1.05 -1.04 -3.89
Cl -4.29 -0.63 2.90
C 0.94 0.96 -0.77
N -1.02 1.48 3.55
H 1.63 1.60 -0.24
C 1.53 0.49 -2.07
C -2.70 0.01 2.75
H 2.52 -0.04 1.58
C 2.83 0.61 -2.36
O -0.59 0.31 -3.14
H 1.90 -1.69 1.81
C -1.89 -0.37 1.68
N -2.57 -1.10 -0.56
Cl 1.24 2.00 2.46
O -2.14 0.18 -0.88
H 2.75 -1.27 0.33
Cl -3.14 1.40 5.04
H -2.81 -2.28 1.03
H 3.52 1.06 -1.66
C -2.20 0.93 3.68
P 0.48 -0.54 0.23
C 2.07 -0.89 1.09
C -0.25 1.12 2.53
H 1.91 -1.51 -3.67
H 3.23 0.30 -3.31
H -1.94 0.15 -1.83
H 0.01 1.50 -0.96
H 0.40 -1.49 -4.50
SMILES: C=C(C[P@@](C)c1c(Cl)nc(Cl)c(Cl)c1/C=N\O)C(N)=O